Calculated dissociation curves (isolated molecules, molecules kept rigid in the shapes that they have in contact, zero with the same shapes far apart, ±0.004 eV):

CS[C@@H](O)CCl and ammonia, N, H···N

distance (Å),energy (eV)
1.49,-0.166
1.69,-0.371
1.89,-0.415
2.09,-0.391
2.29,-0.342
2.59,-0.263
2.89,-0.196
3.39,-0.119
3.89,-0.074
4.89,-0.031
5.89,-0.014
7.89,-0.004

bromomethane, CBr and uracil, O=c1cc[nH]c(=O)[nH]1, Br···H

distance (Å),energy (eV)
2.12,-0.121
2.32,-0.271
2.52,-0.304
2.72,-0.286
2.92,-0.250
3.22,-0.193
3.52,-0.145
4.02,-0.091
4.52,-0.060
5.52,-0.029
6.52,-0.016
8.52,-0.007

C=C([SiH3])[C@@H]1CO1 and chloroform, ClC(Cl)Cl, C···Cl

distance (Å),energy (eV)
3.28,-0.097
3.48,-0.207
3.68,-0.232
3.88,-0.217
4.08,-0.189
4.38,-0.144
4.68,-0.107
5.18,-0.065
5.68,-0.041
6.68,-0.018
7.68,-0.010
9.68,-0.004